Calculated isomers (isolated molecules, 298.15 K)

C4H10BrNOS (±0.4 kcal/mol)

isomer: ΔH relative to the lowest isomer listed (kcal/mol)
C[S@@](=O)C[C@@H](Br)CN: 0.0
C[S@@](=O)[C@@H](Br)CCN: 1.9

C11H14O (±0.2 kcal/mol)

CC#C[C@H]1C=C[C@@H](CCO)C=C1: 0.0
CC#C[C@H]1C=C[C@H](CCO)C=C1: 1.0

C10H11F2N3O3 (±0.8 kcal/mol)

C=COCC(F)(F)NC(=O)c1ncc(C)c(O)n1: 0.0
N[C@@H](C(=O)NCC(F)F)c1ccc([N+](=O)[O-])cc1: 48.0

C4H10N2O2 (±0.18 kcal/mol)

CN(C)/C(CO)=N/O: 0.0
CN(C)/C(CO)=N\O: 4.1

C8H14O4S (±0.2 kcal/mol)

C=C(CO/C=C/COC)S(C)(=O)=O: 0.0
C=C(CO/C=C\COC)S(C)(=O)=O: 0.1

C14H27NO (±0.7 kcal/mol)

C[C@@H]1CCCC[C@@H]1OC1(CN)CCCCC1: 0.0
C[C@@H](CO)[C@@H]1CCN(C)[C@@H]2CCCC[C@]12C: 6.6
C1CCC(CN[C@@H]2CCCCOCC2)CC1: 16.5
CC[C@@H]1[C@@H]2CCCCN[C@@H]2CCC[C@@H]1OC: 20.0
CCO[C@@H]1CC[C@@H](N)[C@@]2(C(C)(C)C)CC[C@@H]12: 22.7
C[C@@H]1CC[C@@H]([C@H](C)NO)[C@H]2CCCC[C@@H]2C1: 31.4